**Interaction energies (calculated, gas phase, molecules kept rigid in the shapes that they have in contact, zero with the same shapes far apart, machine-learned potential, ±0.4 kJ/mol)**

C and Oc1ccccn1, C···C

distance (Å): energy (kJ/mol)
3.03: -1
3.23: -5
3.43: -6
3.63: -6
3.83: -5
4.13: -4
4.43: -3
4.93: -1
5.43: -1
6.43: 0
7.43: 0
9.43: 0

FCC1C=C1 and C=O, F···C

2.42: -11
2.62: -17
2.82: -19
3.02: -18
3.22: -16
3.52: -13
3.82: -10
4.32: -7
4.82: -5
5.82: -2
6.82: -1
8.82: -1

C[C@@H](N)CN and C, C···C

3.39: -2
3.59: -5
3.79: -5
3.99: -5
4.19: -4
4.49: -3
4.79: -2
5.29: -1
5.79: -1
6.79: 0
7.79: 0
9.79: 0

C/N=C(/N)CF and Fc1ccccc1, C···C

2.96: -10
3.16: -19
3.36: -21
3.56: -20
3.76: -18
4.06: -14
4.36: -10
4.86: -6
5.36: -4
6.36: -2
7.36: -1
9.36: 0

CC(=O)C=C=O and ClC(Cl)Cl, H···Cl

2.40: -10
2.60: -22
2.80: -25
3.00: -23
3.20: -20
3.50: -16
3.80: -12
4.30: -7
4.80: -5
5.80: -2
6.80: -1
8.80: -1

[SiH3][C@@H]1CCN=N1 and CC(C)=O, N···C

2.78: -16
2.98: -28
3.18: -30
3.38: -29
3.58: -26
3.88: -20
4.18: -16
4.68: -10
5.18: -7
6.18: -4
7.18: -2
9.18: -1